Geometry, calculated (isolated molecules, Å, at the energy minimum)

CS(=O)(=O)N1CCC(Cl)CC1, C6H12ClNO2S:

Rotational constants (GHz): 1.814, 0.485, 0.476

23
C6H12ClNO2S
C 2.174 -0.683 1.794
S 1.335 0.850 1.522
O 0.632 1.169 2.722
O 2.277 1.757 0.952
N 0.209 0.544 0.374
C 0.699 0.286 -0.983
C -0.425 0.548 -1.972
C -1.673 -0.252 -1.637
Cl -1.375 -2.006 -1.942
C -2.081 -0.044 -0.188
C -0.927 -0.296 0.767
H 2.646 -0.998 0.867
H 1.458 -1.422 2.143
H 2.928 -0.503 2.556
H 1.534 0.954 -1.172
H 1.042 -0.751 -1.081
H -0.690 1.606 -1.932
H -0.090 0.317 -2.982
H -2.487 0.007 -2.307
H -2.406 0.993 -0.083
H -2.919 -0.692 0.063
H -1.208 -0.029 1.781
H -0.652 -1.357 0.741

C=CCCC(N)(N)C#N, C6H11N3:

Rotational constants (GHz): 2.287, 1.179, 1.045

20
C6H11N3
C 0.798 -2.037 -1.680
C 0.854 -1.752 -0.379
C -0.335 -1.390 0.456
C -0.235 -0.039 1.171
C -0.273 1.215 0.281
N -0.384 2.458 1.029
N 0.956 1.328 -0.478
C -1.480 1.131 -0.593
N -2.399 1.015 -1.286
H 1.683 -2.312 -2.234
H -0.141 -2.008 -2.218
H 1.812 -1.784 0.130
H -0.458 -2.152 1.229
H -1.237 -1.417 -0.158
H 0.694 0.025 1.742
H -1.065 0.042 1.874
H -1.218 2.463 1.602
H 0.423 2.529 1.637
H 0.916 2.161 -1.050
H 1.091 0.524 -1.077

CC(=O)N[C@@]12CCC[C@@H]1C[C@H](C(F)F)OC[C@H]2S(N)(=O)=O, C12H20F2N2O4S:

Rotational constants (GHz): 0.414, 0.220, 0.189

41
C12H20F2N2O4S
C -1.126 3.080 -2.312
C -0.524 2.235 -1.220
O -0.326 2.675 -0.100
N -0.244 0.950 -1.588
C 0.111 -0.150 -0.688
C 0.600 -1.299 -1.581
C 1.983 -0.854 -2.066
C 2.493 0.130 -0.990
C 1.397 0.227 0.091
C 1.682 -0.683 1.289
C 0.933 -0.287 2.553
C 1.468 -1.012 3.771
F 2.741 -0.605 4.018
F 1.513 -2.351 3.557
O -0.446 -0.586 2.549
C -1.194 0.114 1.573
C -1.075 -0.583 0.211
S -2.629 -0.450 -0.669
N -3.620 -1.388 0.247
O -3.117 0.890 -0.565
O -2.473 -1.079 -1.946
H -0.911 2.701 -3.309
H -2.206 3.083 -2.163
H -0.759 4.097 -2.214
H -0.598 0.666 -2.486
H 0.681 -2.197 -0.969
H -0.103 -1.518 -2.382
H 1.908 -0.355 -3.031
H 2.647 -1.705 -2.198
H 3.435 -0.196 -0.551
H 2.666 1.111 -1.428
H 1.314 1.249 0.452
H 2.746 -0.605 1.520
H 1.486 -1.735 1.069
H 1.077 0.786 2.734
H 0.862 -0.830 4.656
H -0.885 1.157 1.496
H -2.225 0.076 1.919
H -0.989 -1.652 0.416
H -3.872 -2.242 -0.230
H -4.422 -0.864 0.565